# Reaction thermochemistry (computed, gas phase, 298.15 K, ±0.03 eV)

reaction: ΔH (eV) | ΔG (eV)
NC(=O)c1ccc([N+](=O)[O-])cc1CO + O[N+](=O)[O-] -> NC(=O)c1ccc([N+](=O)[O-])c([N+](=O)[O-])c1CO + O: -0.824 | -0.736
NC(=O)c1ccc([N+](=O)[O-])cc1CO -> NC(=O)c1ccc([N+](=O)[O-])cc1C=O + [H][H]: 0.886 | 0.476
NC(=O)c1ccc([N+](=O)[O-])cc1CO + ClCl -> NC(=O)c1ccc([N+](=O)[O-])cc1C(O)Cl + Cl: -1.432 | -1.390
NC(=O)c1ccc([N+](=O)[O-])cc1CO + 3 [H][H] -> NC(=O)c1ccc(N)cc1CO + 2 O: -4.870 | -4.724
NC(=O)c1ccc([N+](=O)[O-])cc1CO + C -> CO + Cc1cc([N+](=O)[O-])ccc1C(N)=O: 0.312 | 0.185
NC(=O)c1ccc([N+](=O)[O-])cc1CO + C -> Cc1ccc([N+](=O)[O-])cc1CO + NC=O: 0.387 | 0.234
NC(=O)c1ccc([N+](=O)[O-])cc1CO + ClCl -> NC(=O)c1ccc([N+](=O)[O-])c(Cl)c1CO + Cl: -0.886 | -0.869
NC(=O)c1ccc([N+](=O)[O-])cc1CO + O -> N + O=C(O)c1ccc([N+](=O)[O-])cc1CO: 0.094 | 0.099
CC(C)CC(=S)OCS(C)=O + C -> CCC(C)C + CS(=O)COC=S: 0.469 | 0.354
CC(C)CC(=S)OCS(C)=O + ClCl -> CC(C)CC(=S)OCS(=O)CCl + Cl: -1.043 | -1.014
CC(C)CC(=S)OCS(C)=O + C -> CCC + CCC(=S)OCS(C)=O: 0.220 | 0.114
CC(C)CC(=S)OCS(C)=O + ClCl -> CC(C)CC(=S)OC(Cl)S(C)=O + Cl: -1.224 | -1.198
N#CC(=O)C1CO1 + ClCl -> N#CC(=O)C1OC1Cl + Cl: -1.156 | -1.139
N#CC(=O)C1CO1 + CO -> COC(O)(C#N)C1CO1: -0.628 | -0.050
N#CC(=O)C1CO1 + O -> N#CC(=O)C(O)CO: -1.068 | -0.602
N#CC(=O)C1CO1 + C -> C#N + CC(=O)C1CO1: -0.101 | -0.120
N#CC(=O)C1CO1 + O -> N#CC(O)(O)C1CO1: -0.397 | 0.122
N#CC(=O)C1CO1 + C -> CC#N + O=CC1CO1: -0.125 | -0.171
N#CC(=O)C1CO1 + ClCl -> N#CC(=O)C1(Cl)CO1 + Cl: -1.092 | -1.058
N#CC(=O)C1CO1 + O -> NC(=O)C(=O)C1CO1: -1.040 | -0.551
CCN1CCC(c2ccccc2)C1 + ClCl -> CCN1CCC(c2cccc(Cl)c2)C1 + Cl: -1.300 | -1.271
CCN1CCC(c2ccccc2)C1 + C -> CC + CN1CCC(c2ccccc2)C1: 0.176 | 0.135
CCN1CCC(c2ccccc2)C1 + O[N+](=O)[O-] -> CCN1CCC(c2ccc([N+](=O)[O-])cc2)C1 + O: -1.368 | -1.303
CCN1CCC(c2ccccc2)C1 + ClCl -> CCN1CCC(c2ccccc2)C1Cl + Cl: -1.604 | -1.581
CCN1CCC(c2ccccc2)C1 + ClCl -> CCN1CCC(Cl)(c2ccccc2)C1 + Cl: -1.281 | -1.238
CCN1CCC(c2ccccc2)C1 + ClCl -> CCN1CCC(c2ccc(Cl)cc2)C1 + Cl: -1.289 | -1.265
CCN1CCC(c2ccccc2)C1 + O[N+](=O)[O-] -> CCN1CCC(c2cccc([N+](=O)[O-])c2)C1 + O: -1.361 | -1.288